Enthalpies of isomers (calculated, isolated molecules, 298.15 K, machine-learned potential, ±0.5 kcal/mol)

**C9H7N3O2**

isomer: relative enthalpy (kcal/mol)
O=[N+]([O-])c1ccc(-c2cnc[nH]2)cc1: 0.0
O=[N+]([O-])c1ccc(-c2ccncc2)[nH]1: 7.0

**C7H8N2O**

C=C(C)/C=N/C(=O)CC#N: 0.0
C=C(C)CC(=O)/N=C\C#N: 10.0
CC#CCC(=O)NCC#N: 11.1
C#CCCNC(=O)CC#N: 11.6
C=CCCC(=O)/N=C/C#N: 12.4
C#CCCC(=O)NCC#N: 15.7
N#C/C=N/C(=O)CC1CC1: 19.3
C#CCN(C)C(=O)CC#N: 23.5